Conformers (computed, isolated molecules, atoms numbered as in the SMILES, hydrogens last, ±0.1 kcal/mol)

**C=CO[C@@H](/C=C/B(O)O)CCl**

{"conformer": "1", "shape": "C1-C2-O3-C4 -7°; C2-O3-C4-C5 82°; O3-C4-C5-C6 6°; C5-C6-B7-O8 2°; C6-B7-O8-H18 -179°", "delta_e_kcal_per_mol": 0.00}
{"conformer": "2", "shape": "C1-C2-O3-C4 -8°; C2-O3-C4-C5 83°; O3-C4-C5-C6 5°; C5-C6-B7-O8 178°; C6-B7-O8-H18 180°", "delta_e_kcal_per_mol": 0.44}
{"conformer": "3", "shape": "C1-C2-O3-C4 0°; C2-O3-C4-C5 159°; O3-C4-C5-C6 -137°; C5-C6-B7-O8 180°; C6-B7-O8-H18 -1°", "delta_e_kcal_per_mol": 0.54}

**C=CO[C@@H](/C=C\B(O)O)CCl**

{"conformer": "1", "shape": "C1-C2-O3-C4 2°; C2-O3-C4-C5 77°; O3-C4-C5-C6 -146°; C5-C6-B7-O8 31°; C6-B7-O8-H18 -179°", "delta_e_kcal_per_mol": 0.00}
{"conformer": "2", "shape": "C1-C2-O3-C4 0°; C2-O3-C4-C5 73°; O3-C4-C5-C6 -158°; C5-C6-B7-O8 176°; C6-B7-O8-H18 0°", "delta_e_kcal_per_mol": 0.09}
{"conformer": "3", "shape": "C1-C2-O3-C4 10°; C2-O3-C4-C5 131°; O3-C4-C5-C6 -155°; C5-C6-B7-O8 -7°; C6-B7-O8-H18 179°", "delta_e_kcal_per_mol": 4.59}
{"conformer": "4", "shape": "C1-C2-O3-C4 -6°; C2-O3-C4-C5 81°; O3-C4-C5-C6 29°; C5-C6-B7-O8 -112°; C6-B7-O8-H18 -177°", "delta_e_kcal_per_mol": 4.60}
{"conformer": "5", "shape": "C1-C2-O3-C4 -175°; C2-O3-C4-C5 70°; O3-C4-C5-C6 -148°; C5-C6-B7-O8 174°; C6-B7-O8-H18 179°", "delta_e_kcal_per_mol": 4.63}

**C=CO[C@@H](/C=C\B(O)O)CN**

{"conformer": "1", "shape": "C1-C2-O3-C4 -173°; C2-O3-C4-C5 70°; O3-C4-C5-C6 -145°; C5-C6-B7-O8 -38°; C6-B7-O8-H18 -6°; hydrogen bond O8-H···N11 1.86 Å", "delta_e_kcal_per_mol": 0.00}
{"conformer": "2", "shape": "C1-C2-O3-C4 162°; C2-O3-C4-C5 160°; O3-C4-C5-C6 -144°; C5-C6-B7-O8 143°; C6-B7-O8-H18 179°; hydrogen bond O9-H···N11 1.85 Å", "delta_e_kcal_per_mol": 0.80}
{"conformer": "3", "shape": "C1-C2-O3-C4 -2°; C2-O3-C4-C5 75°; O3-C4-C5-C6 -157°; C5-C6-B7-O8 -5°; C6-B7-O8-H18 180°", "delta_e_kcal_per_mol": 6.73}
{"conformer": "4", "shape": "C1-C2-O3-C4 -3°; C2-O3-C4-C5 76°; O3-C4-C5-C6 -160°; C5-C6-B7-O8 174°; C6-B7-O8-H18 179°", "delta_e_kcal_per_mol": 8.95}

**C=CO[C@@H](/C=C/B(O)O)N(C)C**

{"conformer": "1", "shape": "C1-C2-O3-C4 -174°; C2-O3-C4-C5 82°; O3-C4-C5-C6 -1°; C5-C6-B7-O8 179°; C6-B7-O8-H19 0°", "delta_e_kcal_per_mol": 0.00}
{"conformer": "2", "shape": "C1-C2-O3-C4 -4°; C2-O3-C4-C5 74°; O3-C4-C5-C6 -173°; C5-C6-B7-O8 2°; C6-B7-O8-H19 -180°", "delta_e_kcal_per_mol": 3.31}
{"conformer": "3", "shape": "C1-C2-O3-C4 164°; C2-O3-C4-C5 150°; O3-C4-C5-C6 152°; C5-C6-B7-O8 19°; C6-B7-O8-H19 4°", "delta_e_kcal_per_mol": 3.66}
{"conformer": "4", "shape": "C1-C2-O3-C4 177°; C2-O3-C4-C5 171°; O3-C4-C5-C6 -139°; C5-C6-B7-O8 3°; C6-B7-O8-H19 -179°", "delta_e_kcal_per_mol": 3.70}
{"conformer": "5", "shape": "C1-C2-O3-C4 6°; C2-O3-C4-C5 162°; O3-C4-C5-C6 -141°; C5-C6-B7-O8 -180°; C6-B7-O8-H19 180°", "delta_e_kcal_per_mol": 3.95}

**C=CO[C@@H](/C=C\B(O)O)N(C)C**

{"conformer": "1", "shape": "C1-C2-O3-C4 -5°; C2-O3-C4-C5 76°; O3-C4-C5-C6 -176°; C5-C6-B7-O8 -23°; C6-B7-O8-H19 -4°; hydrogen bond O8-H···N10 1.80 Å", "delta_e_kcal_per_mol": 0.00}
{"conformer": "2", "shape": "C1-C2-O3-C4 171°; C2-O3-C4-C5 137°; O3-C4-C5-C6 -173°; C5-C6-B7-O8 158°; C6-B7-O8-H19 179°; hydrogen bond O9-H···N10 1.81 Å", "delta_e_kcal_per_mol": 1.69}
{"conformer": "3", "shape": "C1-C2-O3-C4 -166°; C2-O3-C4-C5 -55°; O3-C4-C5-C6 178°; C5-C6-B7-O8 167°; C6-B7-O8-H19 -180°; hydrogen bond O9-H···N10 1.76 Å", "delta_e_kcal_per_mol": 3.79}
{"conformer": "4", "shape": "C1-C2-O3-C4 6°; C2-O3-C4-C5 162°; O3-C4-C5-C6 -140°; C5-C6-B7-O8 -178°; C6-B7-O8-H19 -180°", "delta_e_kcal_per_mol": 10.33}

**C=CO[C@@H](/C=C\B(O)O)OC**

{"conformer": "1", "shape": "C1-C2-O3-C4 170°; C2-O3-C4-C5 171°; O3-C4-C5-C6 -175°; C5-C6-B7-O8 -22°; C6-B7-O8-H18 -4°; hydrogen bond O8-H···O10 1.82 Å", "delta_e_kcal_per_mol": 0.00}
{"conformer": "2", "shape": "C1-C2-O3-C4 -3°; C2-O3-C4-C5 88°; O3-C4-C5-C6 -130°; C5-C6-B7-O8 6°; C6-B7-O8-H18 -180°", "delta_e_kcal_per_mol": 3.68}
{"conformer": "3", "shape": "C1-C2-O3-C4 9°; C2-O3-C4-C5 165°; O3-C4-C5-C6 -154°; C5-C6-B7-O8 10°; C6-B7-O8-H18 -179°", "delta_e_kcal_per_mol": 6.81}
{"conformer": "4", "shape": "C1-C2-O3-C4 -179°; C2-O3-C4-C5 121°; O3-C4-C5-C6 -105°; C5-C6-B7-O8 4°; C6-B7-O8-H18 179°", "delta_e_kcal_per_mol": 7.29}
{"conformer": "5", "shape": "C1-C2-O3-C4 6°; C2-O3-C4-C5 167°; O3-C4-C5-C6 -135°; C5-C6-B7-O8 175°; C6-B7-O8-H18 180°", "delta_e_kcal_per_mol": 7.30}